**Calculated conformers of CCC=C=CS (isolated molecules, atoms numbered as in the SMILES, hydrogens last, machine-learned potential, ±0.4 kJ/mol)**

conformer	shape	energy above the lowest (kJ/mol)
1	C1-C2-C3-C4 -2°; C4-C5-S6-H14 0°	0.00
2	C1-C2-C3-C4 1°; C4-C5-S6-H14 -148°	1.56
3	C1-C2-C3-C4 118°; C4-C5-S6-H14 0°	2.04
4	C1-C2-C3-C4 115°; C4-C5-S6-H14 2°	2.09